Isomers of C12H22F3N3O, computed (isolated molecules, 298.15 K, from a machine-learned potential, ±0.8 kcal/mol):

isomer	ΔH relative to the lowest isomer listed (kcal/mol)
C[C@@H]1CC[C@@H]2[C@@H](N1)[C@@H](C)C[C@@H](OC(F)(F)F)N[C@@H]2N	0.0
CO[C@@H]1CCNC[C@@H]2CCN[C@@H](C(F)(F)F)C[C@H]2N1	28.6
CO[C@@H](NN)C(C)(C)N1CC[C@H](/C=C/C(F)(F)F)C1	55.5